## Conformers of N#Cc1c(S)cncc1C(=O)Oc1nnnc2cnnnc12 (calculated, isolated molecules, atoms numbered as in the SMILES, hydrogens last, ±0.1 kcal/mol)

conformer: shape | ΔE (kcal/mol)
1: C3-C4-S5-H23 1°; C8-C9-C10-O11 -24°; C9-C10-O12-C13 162°; C10-O12-C13-N14 125° | 0.00
2: C3-C4-S5-H23 0°; C8-C9-C10-O11 178°; C9-C10-O12-C13 -169°; C10-O12-C13-N14 -122° | 0.10
3: C3-C4-S5-H23 1°; C8-C9-C10-O11 -175°; C9-C10-O12-C13 -168°; C10-O12-C13-N14 -121° | 0.12
4: C3-C4-S5-H23 -179°; C8-C9-C10-O11 -25°; C9-C10-O12-C13 162°; C10-O12-C13-N14 126° | 0.97